## (BP)2 clusters (±0.5 kcal/mol), calculated

| isomer | shape | neighbours per atom | relative energy (kcal/mol) |
| --- | --- | --- | --- |
| A | flat | 2.5 | 0 |
| B | flattened | 2.5 | 24 |
| C | flattened | 2.0 | 28 |
| D | straight | 1.5 | 30 |
| E | flat | 2.5 | 77 |
| F | flat | 2.0 | 78 |

Isomer A (Å):
B -1.117 -0.166 0.492
B 0.313 -0.994 0.082
P 0.192 -0.290 1.776
P -0.996 -0.870 -1.201

Neighbours:
B: 2 with 1 B and 2 P
P: 2 with 2 B

Isomer B (Å):
4
B2P2
P       1.332     -0.207      0.586
P       0.097     -1.675     -0.579
B      -0.217      0.574      1.273
B      -0.535     -0.066     -0.137

Neighbours:
B: 1 with 1 B and 1 P, 1 with 1 B and 2 P
P: 1 with 2 B and 1 P, 1 with 1 B and 1 P

Isomer C (Å):
4
B2P2
B      -1.016     -2.180      0.141
B      -2.234     -0.526     -0.074
P      -2.629     -1.967      0.992
P      -1.447     -1.417     -1.472

Neighbours:
B: 2 with 2 P
P: 2 with 2 B

## (K2O)2 clusters (from a machine-learned potential, ±0.05 eV)

isomer: A, B, C, D, E, F
shape: flat, long, round, long, long, flattened
neighbours per atom: 2.0, 2.3, 2.7, 2.0, 3.0, 3.0
relative energy (eV): 0.0, 0.2, 0.8, 0.8, 1.0, 1.1

Isomer A (Å):
K -1.161 0.484 -1.440
K 0.808 4.318 -2.317
O 0.202 -1.357 -0.577
K 1.952 0.340 -0.809
O 0.588 2.183 -1.671
K -0.017 -3.497 0.055

Neighbours:
K: 2 with 2 O, 2 with 1 O
O: 2 with 3 K

Isomer B (Å):
atom,x,y,z
K,-1.235,1.584,0.783
K,-1.354,-1.656,0.315
K,2.103,-0.490,2.846
O,-1.561,0.216,-1.134
K,0.806,0.161,-1.347
O,0.576,-0.197,1.190

Neighbours:
K: 3 with 2 O, 1 with 1 O
O: 1 with 3 K, 1 with 4 K

Isomer C (Å):
atom,x,y,z
K,1.243,1.667,-1.240
O,-0.129,0.245,0.238
K,-1.397,-1.407,-1.084
K,-1.659,1.639,1.581
K,1.334,-0.933,1.729
O,-1.066,1.001,-0.718

Neighbours:
K: 3 with 2 O, 1 with 1 O
O: 1 with 4 K and 1 O, 1 with 3 K and 1 O

## (LiI)4 clusters (±0.5 kcal/mol)

| isomer | shape | neighbours per atom | relative energy (kcal/mol) |
| --- | --- | --- | --- |
| A | round | 3.0 | 0 |
| B | flat | 2.5 | 18 |
| C | compact | 2.5 | 19 |
| D | compact | 2.8 | 19 |

Isomer A (Å):
8
Li4I4
I      -1.981      0.302      1.265
Li     -0.289      0.669     -0.800
Li     -0.175     -1.705      1.268
I       1.789     -0.919      2.936
I       1.638      2.318      0.112
Li      2.467     -0.227      0.419
I       0.907     -1.712     -1.202
Li      0.350      1.249      2.227

Neighbours:
I: 4 with 3 Li
Li: 4 with 3 I

Isomer B (Å):
atom,x,y,z
I,-1.452,0.907,1.278
Li,-1.410,0.503,-1.367
I,-1.849,1.921,-3.515
I,1.217,-2.071,2.970
Li,0.245,0.542,-3.824
I,0.784,-1.136,-1.903
Li,0.710,-0.786,0.752
Li,-0.807,-0.599,3.300

Neighbours:
I: 2 with 3 Li, 2 with 2 Li
Li: 2 with 3 I, 2 with 2 I

Isomer C (Å):
I -0.771 0.527 -1.212
Li 0.057 -2.127 -1.166
I -0.997 -1.247 3.210
Li 1.782 0.518 -1.484
Li -1.662 -3.214 1.718
I -1.386 -4.187 -0.627
Li 0.318 -0.296 1.214
I 2.512 -1.466 -0.026

Neighbours:
I: 2 with 3 Li, 2 with 2 Li
Li: 2 with 3 I, 2 with 2 I

## (MgZn)5 clusters (machine-learned potential, ±0.5 kcal/mol)

| isomer | shape | neighbours per atom | relative energy (kcal/mol) |
| --- | --- | --- | --- |
| A | round | 4.8 | 0 |
| B | round | 4.6 | 2 |
| C | round | 4.8 | 2 |
| D | round | 4.6 | 3 |
| E | round | 4.8 | 4 |
| F | round | 4.8 | 5 |

Isomer A (Å):
atom,x,y,z
Mg,-3.034,-0.486,-0.175
Mg,1.287,-2.307,-2.398
Mg,0.061,-3.301,0.241
Zn,-0.593,-0.732,0.962
Zn,-0.943,0.957,-1.107
Mg,1.106,1.405,0.671
Zn,1.832,-1.219,0.127
Zn,1.492,0.445,-1.899
Zn,-1.301,-1.900,-1.641
Mg,-0.567,-0.162,-3.590

Neighbours:
Mg: 2 with 1 Mg and 3 Zn, 1 with 3 Zn, 1 with 2 Mg and 3 Zn, 1 with 4 Zn
Zn: 2 with 3 Mg and 3 Zn, 2 with 3 Mg and 2 Zn, 1 with 4 Mg and 2 Zn

Isomer B (Å):
10
Mg5Zn5
Zn     -0.686      1.635      2.791
Mg      0.438      0.947     -1.389
Zn     -1.630      0.918      0.438
Zn      1.577      2.712      2.858
Zn      0.240     -0.888      0.665
Zn      2.115      1.607      0.672
Mg      1.554     -0.108      3.006
Mg     -1.462     -0.931      2.707
Mg     -0.118      3.233      0.522
Mg      2.851     -0.925      0.294

Neighbours:
Mg: 2 with 1 Mg and 3 Zn, 1 with 2 Mg and 4 Zn, 1 with 1 Mg and 4 Zn, 1 with 1 Mg and 2 Zn
Zn: 2 with 3 Mg and 2 Zn, 2 with 4 Mg and 1 Zn, 1 with 2 Mg and 2 Zn

Isomer C (Å):
atom,x,y,z
Zn,-2.195,-1.175,1.439
Mg,-0.836,2.969,-0.128
Zn,-2.495,0.772,-0.430
Zn,-1.296,1.127,1.916
Mg,1.190,2.027,2.306
Mg,-0.495,0.912,-2.340
Mg,1.778,-1.285,-1.130
Zn,1.174,1.108,-0.180
Mg,0.625,-0.970,1.737
Zn,-0.850,-1.288,-0.685

Neighbours:
Mg: 2 with 2 Mg and 3 Zn, 2 with 2 Mg and 2 Zn, 1 with 2 Mg and 4 Zn
Zn: 2 with 3 Mg and 2 Zn, 1 with 1 Mg and 3 Zn, 1 with 2 Mg and 3 Zn, 1 with 5 Mg

## (Na2SiO3)2 clusters (machine-learned potential, ±0.05 eV)

isomer  shape      neighbours per atom  relative energy (eV)
A       flattened  3.0                  0.0
B       compact    3.2                  0.3
C       compact    3.2                  0.4
D       long       3.0                  0.5
E       compact    3.0                  0.5
F       long       2.8                  2.2

Isomer A (Å):
atom,x,y,z
Na,-0.651,-2.735,-0.902
O,0.618,-0.324,0.178
O,1.469,0.832,-2.095
Si,-1.072,-0.238,0.134
O,1.205,-1.854,-2.053
Na,0.326,2.049,-0.429
O,-1.822,-1.509,0.732
O,-1.554,1.176,0.685
O,-0.976,-0.359,-1.550
Na,-2.959,-0.018,1.912
Si,0.713,-0.441,-1.508
Na,2.640,-0.659,-3.243

Neighbours:
Na: 2 with 3 O, 2 with 2 O
O: 4 with 2 Na and 1 Si, 2 with 1 Na and 2 Si
Si: 2 with 4 O

Isomer B (Å):
O (-0.13, 3.17, -0.32); Na (0.43, 1.93, -2.09); Na (-0.14, -0.32, 2.04); Na (2.61, -2.35, -0.72); O (2.01, 1.53, -0.04); O (1.76, -0.62, -1.73); Si (1.46, -0.03, -0.31); O (-0.12, 0.49, -0.06); O (0.52, 1.82, 2.15); O (1.91, -0.97, 0.94); Na (2.62, 1.04, 2.07); Si (0.44, 2.03, 0.57)

Neighbours:
Na: 3 with 3 O, 1 with 2 O
O: 2 with 1 Na and 1 Si, 2 with 2 Na and 2 Si, 1 with 2 Na and 1 Si, 1 with 3 Na and 1 Si
Si: 2 with 4 O

Isomer C (Å):
atom,x,y,z
Na,0.071,0.895,-2.381
O,0.863,0.580,-0.274
O,1.510,-1.894,0.576
Si,-0.724,0.792,0.274
O,0.361,-1.382,-2.011
Na,0.841,-0.432,2.183
O,-1.533,1.653,-0.804
O,-0.774,1.331,1.768
O,-0.968,-0.869,0.192
Na,-1.691,-1.966,-1.562
Si,0.661,-1.108,-0.465
Na,-2.031,2.943,0.956

Neighbours:
Na: 2 with 2 O, 1 with 3 O, 1 with 4 O
O: 3 with 2 Na and 1 Si, 2 with 2 Na and 2 Si, 1 with 1 Na and 1 Si
Si: 2 with 4 O

## (PbO)6 clusters (from a machine-learned potential, ±0.5 kcal/mol)

| isomer | shape | neighbours per atom | relative energy (kcal/mol) |
| --- | --- | --- | --- |
| A | compact | 3.0 | 0 |
| B | round | 3.0 | 6 |
| C | compact | 3.2 | 8 |
| D | long | 3.3 | 14 |
| E | round | 3.0 | 21 |
| F | round | 3.0 | 23 |

Isomer A (Å):
atom,x,y,z
O,1.695,1.195,1.331
Pb,0.059,2.478,0.487
O,1.748,-1.187,-1.135
O,-1.113,0.943,1.517
O,0.747,1.450,-1.319
O,-1.062,-1.438,-0.952
Pb,0.514,0.087,2.803
Pb,-2.076,-0.929,0.920
Pb,0.122,-0.333,-2.424
O,-0.116,-1.695,1.699
Pb,2.709,0.687,-0.541
Pb,0.574,-2.722,-0.107

Neighbours:
O: 6 with 3 Pb
Pb: 6 with 3 O

Isomer B (Å):
atom,x,y,z
Pb,-0.909,-1.715,0.378
Pb,0.856,2.877,-1.208
O,0.423,2.126,0.689
O,-2.013,0.170,-0.222
O,0.342,1.144,-2.248
O,1.206,-0.966,0.068
Pb,-1.661,1.516,1.434
O,-0.631,-1.537,-2.000
O,-0.517,-0.146,2.153
Pb,1.407,-0.882,-2.084
Pb,-1.765,0.243,-2.370
Pb,1.513,0.392,1.724

Neighbours:
O: 6 with 3 Pb
Pb: 4 with 3 O, 1 with 4 O, 1 with 2 O

Isomer C (Å):
Pb (2.06, 1.08, 2.20); O (0.83, 1.14, -2.26); Pb (-1.12, 1.97, 1.60); Pb (-1.22, 0.29, -2.10); O (0.09, 0.38, 2.51); O (0.92, 2.61, 0.98); Pb (-0.07, -1.23, 0.78); O (-1.35, 0.42, 0.07); O (-0.02, -1.46, -1.57); Pb (1.95, -0.80, -1.98); O (1.96, 0.05, 0.16); Pb (2.03, 2.22, -0.83)

Neighbours:
O: 5 with 3 Pb, 1 with 4 Pb
Pb: 5 with 3 O, 1 with 4 O